**Deprotonation enthalpies (calculated, isolated molecules, 298.15 K, ±1.9 kJ/mol)**

**CSC=C=CO**

ion formed: atom | deprotonation enthalpy (kJ/mol)
CSC=C=C[O-]: O | 1451

**C[Si](C)(C)C=C=CC(=O)O**

C[Si](C)(C)C=C=CC(=O)[O-]: O | 1428